Computed binding of pairs of molecules (isolated molecules, best geometry found, against the relaxed molecules far apart, ±0.004 eV)

pair,binding energy (eV),closest contact
methane (C) with hydroxylamine (NO),0.069,H···H 2.15 Å

10
C and NO, binding energy 0.069 eV
C -0.79 1.27 0.89
H -0.16 1.07 0.03
H -1.74 0.75 0.79
H -0.29 0.96 1.80
H -0.99 2.34 0.95
N 1.01 -0.97 -1.25
O 0.37 -1.74 -0.22
H 1.99 -1.22 -1.16
H 0.70 -1.40 -2.11
H -0.10 -1.06 0.27